# Calculated electron affinities of radicals (gas phase, 298.15 K, ±0.4 kcal/mol)

{"radical": "[O]CC=CC(=O)C1CO1", "anion": "O=C(C=CC[O-])C1CO1", "electron_affinity_kcal_per_mol": 56.5}
{"radical": "O=C(C=CCO)[C]1CO1", "anion": "O=C(C=CCO)[C-]1CO1", "electron_affinity_kcal_per_mol": 49.1}
{"radical": "[O]C(=O)c1nc(O)co1", "anion": "O=C([O-])c1nc(O)co1", "electron_affinity_kcal_per_mol": 92.1}
{"radical": "[O]c1coc(C(=O)O)n1", "anion": "O=C(O)c1nc([O-])co1", "electron_affinity_kcal_per_mol": 67.0}
{"radical": "CC[CH]C(=O)CN", "anion": "CC[CH-]C(=O)CN", "electron_affinity_kcal_per_mol": 41.8}
{"radical": "CCCC(=O)[CH]N", "anion": "CCCC(=O)[CH-]N", "electron_affinity_kcal_per_mol": 26.3}
{"radical": "CCCC(=O)C[NH]", "anion": "CCCC(=O)C[NH-]", "electron_affinity_kcal_per_mol": 28.2}
{"radical": "CC[N]C(=O)CS", "anion": "CC[N-]C(=O)CS", "electron_affinity_kcal_per_mol": 70.1}
{"radical": "CCNC(=O)[CH]S", "anion": "CCNC(=O)[CH-]S", "electron_affinity_kcal_per_mol": 39.1}
{"radical": "CCNC(=O)C[S]", "anion": "CCNC(=O)C[S-]", "electron_affinity_kcal_per_mol": 60.1}